Interaction energies of CC(N)=O and c1ccc2[nH]ccc2c1, O···H (calculated, isolated molecules, molecules kept rigid in the shapes that they have in contact, zero with the same shapes far apart, ±0.4 kJ/mol)

distance (Å)	energy (kJ/mol)
1.52	-20
1.72	-41
1.92	-45
2.12	-43
2.32	-38
2.62	-30
2.92	-23
3.42	-14
3.92	-9
4.92	-5
5.92	-3
7.92	-1